Calculated bond lengths and angles (gas phase, atoms numbered as in the SMILES, hydrogens last)

CO[C@H]1CCN[C@@](N(C)C)(S(C)(=O)=O)C1

bond: length (Å)
- C1-O2: 1.410
- O2-C3: 1.416
- C3-C4: 1.525
- C4-C5: 1.522
- C5-N6: 1.462
- N6-C7: 1.447
- C7-N8: 1.449
- N8-C9: 1.459
- N8-C10: 1.457
- C7-S11: 1.847
- S11-C12: 1.771
- S11=O13: 1.441
- S11=O14: 1.438
- C7-C15: 1.527
- C15-C3: 1.520

angle: value (degrees)
- C1-O2-C3: 113.2
- O2-C3-C4: 112.6
- O2-C3-C15: 106.1
- C4-C3-C15: 109.6
- C3-C4-C5: 110.8
- C4-C5-N6: 109.6
- C5-N6-C7: 112.5
- N6-C7-N8: 113.6
- N6-C7-S11: 104.0
- N6-C7-C15: 107.6
- N8-C7-S11: 110.6
- N8-C7-C15: 111.4
- S11-C7-C15: 109.4
- C7-N8-C9: 119.0

CP(C)[C@H](Cl)c1nnsn1

bond: length (Å)
- C1-P2: 1.831
- P2-C3: 1.828
- P2-C4: 1.860
- C4-Cl5: 1.800
- C4-C6: 1.491
- C6:N7: 1.371
- N7:N8: 1.294
- N8:S9: 1.653
- S9:N10: 1.613
- N10:C6: 1.320

angle: value (degrees)
- C1-P2-C3: 100.0
- C1-P2-C4: 98.7
- C3-P2-C4: 102.0
- P2-C4-Cl5: 115.9
- P2-C4-C6: 111.9
- Cl5-C4-C6: 108.9
- C4-C6-N7: 119.4
- C4-C6-N10: 123.6
- N7-C6-N10: 117.0
- C6-N7-N8: 111.4
- N7-N8-S9: 108.9
- N8-S9-N10: 96.8
- S9-N10-C6: 105.9